Computed conformers (isolated molecules, atoms numbered as in the SMILES, hydrogens last, machine-learned potential, ±0.4 kJ/mol)

C=C[C@](OCC(C)=O)(c1cn[nH]n1)[C@@H](C)O:

| conformer | shape | energy above the lowest (kJ/mol) |
| --- | --- | --- |
| 1 | C1-C2-C3-O4 -25°; C2-C3-O4-C5 -70°; C3-O4-C5-C6 173°; O4-C5-C6-C7 10°; C2-C3-C9-C10 -172° | 0.00 |
| 2 | C1-C2-C3-O4 -26°; C2-C3-O4-C5 -71°; C3-O4-C5-C6 169°; O4-C5-C6-C7 -16°; C2-C3-C9-C10 -172° | 0.08 |
| 3 | C1-C2-C3-O4 -13°; C2-C3-O4-C5 -81°; C3-O4-C5-C6 -91°; O4-C5-C6-C7 -40°; C2-C3-C9-C10 17°; hydrogen bond O16-H···N13 2.03 Å | 8.20 |
| 4 | C1-C2-C3-O4 129°; C2-C3-O4-C5 176°; C3-O4-C5-C6 -90°; O4-C5-C6-C7 167°; C2-C3-C9-C10 63°; hydrogen bond O16-H···N13 2.11 Å | 10.14 |
| 5 | C1-C2-C3-O4 144°; C2-C3-O4-C5 -65°; C3-O4-C5-C6 178°; O4-C5-C6-C7 177°; C2-C3-C9-C10 -155°; hydrogen bond O16-H···O4 2.14 Å | 10.51 |

C=C[C@H](OCC)[P@](C)N(O)[C@H]1c2scnc2N[C@H]1C(C)(C)C:

| conformer | shape | energy above the lowest (kJ/mol) |
| --- | --- | --- |
| 1 | C1-C2-C3-O4 25°; C2-C3-O4-C5 72°; C3-O4-C5-C6 -173°; C2-C3-P7-C8 -54°; C3-P7-N9-O10 47° | 0.00 |
| 2 | C1-C2-C3-O4 -130°; C2-C3-O4-C5 65°; C3-O4-C5-C6 -174°; C2-C3-P7-C8 -57°; C3-P7-N9-O10 50° | 0.23 |
| 3 | C1-C2-C3-O4 -123°; C2-C3-O4-C5 66°; C3-O4-C5-C6 -105°; C2-C3-P7-C8 -170°; C3-P7-N9-O10 58°; hydrogen bond O10-H···O4 1.92 Å | 13.18 |
| 4 | C1-C2-C3-O4 -118°; C2-C3-O4-C5 -26°; C3-O4-C5-C6 -76°; C2-C3-P7-C8 -65°; C3-P7-N9-O10 50° | 19.10 |
| 5 | C1-C2-C3-O4 -125°; C2-C3-O4-C5 73°; C3-O4-C5-C6 81°; C2-C3-P7-C8 179°; C3-P7-N9-O10 72°; hydrogen bond O10-H···O4 1.90 Å | 21.09 |